# Calculated bonds broken and formed (isolated molecules, 298.15 K, bond dissociation enthalpies in kcal/mol, from a machine-learned potential, ±0.5 kcal/mol)

Sc1cnc(S)cn1 + O (water) → Oc1cnc(S)cn1 + S (hydrogen sulfide); broken C-S in Sc1cnc(S)cn1 85.2, O-H in O (water) 118.6; formed C-O in Oc1cnc(S)cn1 114.1, S-H in S (hydrogen sulfide) 90.9; ΔH 203.8 - 205.0 = -1.2 kcal/mol